Calculated tautomeric equilibria (gas phase, 298.15 K, ±0.4 kcal/mol):

tautomer A         tautomer B                           ΔH (A to B) (kcal/mol)  ΔG (A to B) (kcal/mol)
C=C(O)C1CC1OC      COC1CC1C(C)=O                        -13.6                   -15.0
COC1CC1=C(C)O      COC1CC1C(C)=O                        -23.5                   -23.2
C=C(O)OC1CC1OC     COC1CC1OC(C)=O                       -25.4                   -26.0
COCC1CC1=C(O)O     COCC1CC1C(=O)O                       -35.0                   -35.2
CSC1CC1=CO         CSC1CC1C=O                           -20.9                   -20.5
N#CCC1CC1=C(O)O    N#CCC1CC1C(=O)O                      -36.1                   -35.9
NC(O)=C1CC1        carbamoylcyclopropane (NC(=O)C1CC1)  -36.1                   -36.0
N=C(O)C1CC1        carbamoylcyclopropane (NC(=O)C1CC1)  -13.5                   -14.1
N=C(O)C1CC1C(=O)O  NC(=O)C1CC1C(=O)O                    -14.4                   -15.1
NC(O)=C1CC1=C(O)O  NC(=O)C1CC1C(=O)O                    -70.7                   -69.2
NC(O)=C1CC1C(=O)O  NC(=O)C1CC1C(=O)O                    -36.9                   -36.9
N=C(O)C1CC1=C(O)O  NC(=O)C1CC1C(=O)O                    -51.1                   -51.7
NC1CC1=C(O)O       NC1CC1C(=O)O                         -39.5                   -38.5